## Geometry (calculated, isolated molecules, Å, at the energy minimum)

### Cc1cc2nonc2cc1C(C)(C)C, C11H14N2O

Rotational constants (GHz): 1.392, 0.473, 0.384

28
Cc1cc2nonc2cc1C(C)(C)C
C 0.50 0.91 -2.17
C -0.31 -0.08 -1.36
C -1.18 -0.85 -2.08
C -1.91 -1.86 -1.41
N -2.79 -2.73 -1.87
O -3.16 -3.46 -0.77
N -2.52 -3.05 0.37
C -1.74 -2.06 -0.02
C -0.85 -1.25 0.73
C -0.15 -0.26 0.10
C 0.74 0.66 0.94
C 0.12 2.07 1.00
C 0.84 0.17 2.39
C 2.18 0.73 0.42
H 0.04 1.03 -3.15
H 1.52 0.55 -2.32
H 0.57 1.89 -1.71
H -1.29 -0.71 -3.14
H -0.77 -1.43 1.78
H -0.86 2.02 1.48
H -0.02 2.51 0.02
H 0.76 2.73 1.58
H 1.28 -0.82 2.45
H -0.13 0.17 2.89
H 1.48 0.86 2.94
H 2.81 1.22 1.16
H 2.58 -0.27 0.25
H 2.27 1.30 -0.50

### C=CC/C=C\CCc1ccccc1, C13H16

Rotational constants (GHz): 0.887, 0.754, 0.499

29
C=CC/C=C\CCc1ccccc1
C 2.74 -2.14 -0.61
C 1.80 -1.20 -0.50
C 1.74 0.03 -1.37
C 0.50 0.02 -2.22
C -0.53 0.87 -2.15
C -0.69 2.03 -1.22
C -1.74 1.77 -0.13
C -1.32 0.69 0.83
C -1.84 -0.60 0.74
C -1.44 -1.60 1.62
C -0.50 -1.32 2.61
C 0.04 -0.04 2.70
C -0.37 0.95 1.82
H 2.74 -3.01 0.03
H 3.54 -2.06 -1.34
H 1.01 -1.30 0.23
H 1.76 0.92 -0.73
H 2.62 0.06 -2.01
H 0.44 -0.79 -2.93
H -1.37 0.69 -2.82
H -1.00 2.91 -1.80
H 0.26 2.29 -0.75
H -1.92 2.69 0.42
H -2.68 1.49 -0.60
H -2.57 -0.83 -0.03
H -1.86 -2.59 1.54
H -0.18 -2.09 3.30
H 0.77 0.19 3.46
H 0.04 1.95 1.90

### C=C[C@H](C=O)/C=C/F, C6H7FO

Rotational constants (GHz): 2.931, 1.219, 0.913

15
C=C[C@H](C=O)/C=C/F
C -1.03 -0.95 -1.68
C -0.94 -1.10 -0.36
C -0.00 -0.32 0.52
C -0.65 0.07 1.84
O -1.78 -0.22 2.16
C 0.56 0.92 -0.12
C 1.86 1.14 -0.22
F 2.34 2.26 -0.77
H -1.72 -1.56 -2.25
H -0.43 -0.24 -2.22
H -1.56 -1.82 0.16
H 0.84 -0.96 0.81
H 0.00 0.64 2.52
H -0.14 1.67 -0.49
H 2.64 0.46 0.10

### CP(C)C1=C[C@H]2CC[C@@H]1C2, C9H15P

Rotational constants (GHz): 2.297, 0.781, 0.730

25
CP(C)C1=C[C@H]2CC[C@@H]1C2
C 1.82 -2.17 -1.00
P 0.52 -1.97 0.30
C -0.85 -2.88 -0.51
C 0.03 -0.28 -0.03
C -1.17 0.22 -0.38
C -1.12 1.72 -0.24
C -1.07 2.00 1.29
C 0.31 1.43 1.71
C 0.89 0.92 0.36
C 0.35 1.98 -0.61
H 2.18 -3.19 -0.99
H 1.44 -1.92 -1.99
H 2.66 -1.51 -0.76
H -1.05 -2.51 -1.51
H -1.75 -2.79 0.09
H -0.59 -3.94 -0.57
H -2.07 -0.35 -0.59
H -1.88 2.29 -0.77
H -1.13 3.07 1.48
H -1.90 1.52 1.81
H 0.24 0.63 2.44
H 0.95 2.21 2.12
H 1.96 0.75 0.37
H 0.56 1.75 -1.65
H 0.68 2.99 -0.36

### C[Si](C)(C)CC(=O)C[Si](C)(C)C, C9H22OSi2

Rotational constants (GHz): 1.260, 0.329, 0.314

34
C[Si](C)(C)CC(=O)C[Si](C)(C)C
C -2.33 2.78 1.01
Si -1.54 2.08 -0.52
C -2.66 2.28 -2.00
C 0.09 2.93 -0.85
C -1.24 0.23 -0.26
C -0.27 -0.01 0.85
O -0.63 -0.01 2.02
C 1.17 -0.23 0.48
Si 1.57 -2.08 0.43
C 1.38 -2.77 2.16
C 3.32 -2.27 -0.18
C 0.39 -2.95 -0.73
H -3.32 2.34 1.17
H -2.45 3.86 0.94
H -1.73 2.55 1.89
H -2.87 3.34 -2.19
H -2.21 1.87 -2.90
H -3.61 1.77 -1.84
H 0.59 2.52 -1.73
H 0.77 2.83 0.00
H -0.06 4.00 -1.02
H -2.20 -0.21 0.00
H -0.89 -0.21 -1.20
H 1.40 0.21 -0.49
H 1.81 0.21 1.24
H 2.10 -2.31 2.84
H 0.39 -2.56 2.55
H 1.54 -3.85 2.17
H 3.61 -3.32 -0.19
H 4.02 -1.74 0.47
H 3.43 -1.88 -1.19
H -0.64 -2.86 -0.40
H 0.45 -2.53 -1.74
H 0.63 -4.01 -0.80

### CN(C)[C@H]1C[C@H]2CCN(C)[C@]3(C)[C@H]([C@@H]2C1)[N@]3C, C14H27N3

Rotational constants (GHz): 0.988, 0.265, 0.234

44
CN(C)[C@H]1C[C@H]2CCN(C)[C@]3(C)[C@H]([C@@H]2C1)[N@]3C
C -1.79 -3.00 3.23
N -1.39 -3.01 1.83
C -2.35 -3.78 1.07
C -1.30 -1.65 1.31
C -0.30 -0.76 2.05
C -0.06 0.38 1.07
C 1.16 1.23 1.38
C 1.41 2.39 0.42
N 1.63 1.96 -0.97
C 2.59 2.82 -1.65
C 0.42 1.80 -1.72
C -0.29 3.05 -2.19
C -0.37 0.58 -1.40
C 0.05 -0.33 -0.29
C -0.81 -1.61 -0.15
N 0.34 0.69 -2.68
C 1.51 -0.15 -2.89
H -2.75 -2.50 3.39
H -1.88 -4.03 3.58
H -1.03 -2.51 3.84
H -3.36 -3.33 1.10
H -2.04 -3.85 0.03
H -2.41 -4.79 1.47
H -2.30 -1.17 1.37
H -0.67 -0.41 3.02
H 0.62 -1.32 2.22
H -0.95 1.02 1.06
H 2.05 0.59 1.38
H 1.07 1.65 2.39
H 0.58 3.11 0.48
H 2.30 2.92 0.74
H 2.71 2.48 -2.68
H 2.29 3.88 -1.67
H 3.55 2.75 -1.15
H 0.30 3.57 -2.95
H -0.47 3.74 -1.37
H -1.24 2.78 -2.64
H -1.45 0.66 -1.51
H 1.09 -0.62 -0.42
H -0.22 -2.50 -0.34
H -1.64 -1.61 -0.86
H 2.25 -0.09 -2.09
H 1.98 0.15 -3.82
H 1.18 -1.19 -2.99